Bonds broken and formed (calculated, gas phase, 298.15 K, bond dissociation enthalpies in kJ/mol, ±2 kJ/mol):

N#CC1CCCCS1 + hydrogen chloride, Cl -> N#CC1SCCCC1Cl + hydrogen, [H][H]
Broken: C-H in N#CC1CCCCS1 415.3, Cl-H in hydrogen chloride, Cl 431.1
Formed: C-Cl in N#CC1SCCCC1Cl 350.7, H-H in hydrogen, [H][H] 435.4
ΔH = 846.4 - 786.1 = 60.3 kJ/mol

CC(C)(C)c1ccon1 + chlorine, ClCl -> CC(C)(C)Cl + Clc1ccon1
Broken: C-C in CC(C)(C)c1ccon1 441.7, Cl-Cl in chlorine, ClCl 242.0
Formed: C-Cl in CC(C)(C)Cl 357.3, C-Cl in Clc1ccon1 409.7
ΔH = 683.7 - 767.0 = -83.3 kJ/mol